**Bonds broken and formed (computed, gas phase, 298.15 K, bond dissociation enthalpies in kJ/mol, machine-learned potential, ±2 kJ/mol)**

NC(=O)c1c[nH]c(C(F)(F)F)n1 + C → Cc1nc(C(N)=O)c[nH]1 + FC(F)F: ΔH -3.1 kJ/mol
  broken: C-C in NC(=O)c1c[nH]c(C(F)(F)F)n1 467.8, C-H in C 438.0
  formed: C-C in Cc1nc(C(N)=O)c[nH]1 462.8, C-H in FC(F)F 446.1

NC(=O)c1c[nH]c(C=O)n1 + CCl → CC=O + NC(=O)c1c[nH]c(Cl)n1: ΔH 23.3 kJ/mol
  broken: C-C in NC(=O)c1c[nH]c(C=O)n1 440.8, C-Cl in CCl 349.7
  formed: C-C in CC=O 353.0, C-Cl in NC(=O)c1c[nH]c(Cl)n1 414.2

NC(=O)c1nc(-c2ccccc2)c[nH]1 + CCl → C + NC(=O)c1nc(-c2ccccc2)c(Cl)[nH]1: ΔH -4.5 kJ/mol
  broken: H-C in NC(=O)c1nc(-c2ccccc2)c[nH]1 503.1, C-Cl in CCl 349.7
  formed: H-C in C 438.0, C-Cl in NC(=O)c1nc(-c2ccccc2)c(Cl)[nH]1 419.3

NC(=O)c1nc(Br)c[nH]1 + ClCl → NC(=O)c1nc(Br)c(Cl)[nH]1 + Cl: ΔH -104.2 kJ/mol
  broken: C-H in NC(=O)c1nc(Br)c[nH]1 512.0, Cl-Cl in ClCl 242.0
  formed: C-Cl in NC(=O)c1nc(Br)c(Cl)[nH]1 427.1, H-Cl in Cl 431.1

NC(=O)c1nc(CO)c[nH]1 + N → NC(=O)c1nc(N)c[nH]1 + CO: ΔH 35.2 kJ/mol
  broken: C-C in NC(=O)c1nc(CO)c[nH]1 443.1, N-H in N 448.6
  formed: C-N in NC(=O)c1nc(N)c[nH]1 454.9, C-H in CO 401.6